Conformers of COc1cc([N+](=O)[O-])ccn1, computed (gas phase, atoms numbered as in the SMILES, hydrogens last, machine-learned potential, ±0.4 kJ/mol)

conformer: shape, ΔE (kJ/mol)
- 1: C1-O2-C3-C4 180°; C4-C5-N6-O7 0°, 0.0
- 2: C1-O2-C3-C4 0°; C4-C5-N6-O7 -180°, 15.5